Calculated isomers (gas phase, 298.15 K):

C11H16O (±0.01 eV):

| isomer | enthalpy above the lowest of these (eV) |
| --- | --- |
| OC/C=C/C=C/C=C/C1CCC1 | 0.000 |
| OC/C=C/C=C/C=C\C1CCC1 | 0.054 |
| OC/C=C/C=C\C=C\C1CCC1 | 0.062 |
| OC/C=C/C=C\C=C/C1CCC1 | 0.125 |

C16H24N2O (±0.04 eV):

| isomer | enthalpy above the lowest of these (eV) |
| --- | --- |
| CNc1ccc([C@H](O)[C@@]23CCCC[C@@H]2NCC3)cc1 | 0.000 |
| OC[C@H]1CCN[C@H]2[C@@H](CCc3ccccc3)CN[C@@H]12 | 0.117 |
| CCOc1cnccc1C[C@]12CCCC[C@H]1CCN2 | 0.142 |
| c1cc(C[C@H]2CCC[C@H]3CCOC[C@H]3CC2)ncn1 | 0.330 |
| c1cncc(NC[C@H]2COC[C@@H]3CCCCC[C@H]32)c1 | 0.439 |
| C#C[C@H]1CCC[C@H]2CC[C@@H](C#N)C[C@H]2N[C@@H]1OCC | 1.985 |

C5H10F2 (±0.014 eV):

| isomer | enthalpy above the lowest of these (eV) |
| --- | --- |
| CC[C@H](C)C(F)F | 0.000 |
| CCCCC(F)F | 0.037 |
| CC[C@H](F)CCF | 0.282 |
| FCCCCCF | 0.501 |